Proton affinities (calculated, gas phase, 298.15 K, machine-learned potential, ±0.02 eV)

**C#CCNC(=O)OCc1ccccc1**

| ion formed | atom | proton affinity (eV) |
| --- | --- | --- |
| C#CCNC(=[OH+])OCc1ccccc1 | O | 9.159 |
| C#CCNC(=O)[OH+]Cc1ccccc1 | O | 8.046 |

**C#CCOC(=O)NCC(=O)O**

| ion formed | atom | proton affinity (eV) |
| --- | --- | --- |
| C#CCOC(=[OH+])NCC(=O)O | O | 9.080 |

**C#CCOC(=O)NCC(C)(C)C**

| ion formed | atom | proton affinity (eV) |
| --- | --- | --- |
| C#CCOC(=[OH+])NCC(C)(C)C | O | 9.128 |
| C#CC[OH+]C(=O)NCC(C)(C)C | O | 7.967 |

**C#CCOC(=O)NCC1CC1**

| ion formed | atom | proton affinity (eV) |
| --- | --- | --- |
| C#CCOC(=[OH+])NCC1CC1 | O | 9.130 |
| C#CC[OH+]C(=O)NCC1CC1 | O | 7.966 |

**C#CCOC(=O)NCC=C**

| ion formed | atom | proton affinity (eV) |
| --- | --- | --- |
| C#CCOC(=[OH+])NCC=C | O | 9.040 |
| C#CC[OH+]C(=O)NCC=C | O | 7.879 |

**C#CCOC(=O)NCCN**

| ion formed | atom | proton affinity (eV) |
| --- | --- | --- |
| C#CCOC(=O)NCC[NH3+] | N | 10.020 |